**Conformers (calculated, isolated molecules, atoms numbered as in the SMILES, hydrogens last, from a machine-learned potential, ±0.1 kcal/mol)**

**C[C@@H](F)Oc1cccc(C(=O)Oc2ccccc2)c1**

| conformer | shape | energy above the lowest (kcal/mol) |
| --- | --- | --- |
| 1 | C1-C2-O4-C5 167°; C2-O4-C5-C6 -168°; C8-C9-C10-O11 179°; C9-C10-O12-C13 -179°; C10-O12-C13-C14 62° | 0.00 |
| 2 | C1-C2-O4-C5 166°; C2-O4-C5-C6 -166°; C8-C9-C10-O11 -3°; C9-C10-O12-C13 179°; C10-O12-C13-C14 91° | 0.15 |
| 3 | C1-C2-O4-C5 166°; C2-O4-C5-C6 16°; C8-C9-C10-O11 0°; C9-C10-O12-C13 -179°; C10-O12-C13-C14 62° | 0.19 |
| 4 | C1-C2-O4-C5 165°; C2-O4-C5-C6 18°; C8-C9-C10-O11 -3°; C9-C10-O12-C13 179°; C10-O12-C13-C14 -73° | 0.21 |
| 5 | C1-C2-O4-C5 166°; C2-O4-C5-C6 17°; C8-C9-C10-O11 -176°; C9-C10-O12-C13 -179°; C10-O12-C13-C14 -111° | 0.25 |

**O=C(O[C@@H]1CCCS[C@@]23C[C@@H]2CCC[C@H]13)n1cnnn1**

| conformer | shape | energy above the lowest (kcal/mol) |
| --- | --- | --- |
| 1 | O1-C2-O3-C4 2°; C2-O3-C4-C5 -131°; O1-C2-N16-C17 1° | 0.00 |
| 2 | O1-C2-O3-C4 0°; C2-O3-C4-C5 -114°; O1-C2-N16-C17 0° | 0.03 |
| 3 | O1-C2-O3-C4 5°; C2-O3-C4-C5 -126°; O1-C2-N16-C17 2° | 1.12 |
| 4 | O1-C2-O3-C4 0°; C2-O3-C4-C5 -78°; O1-C2-N16-C17 0° | 1.40 |
| 5 | O1-C2-O3-C4 2°; C2-O3-C4-C5 -157°; O1-C2-N16-C17 1° | 2.01 |

**O=C(O[C@@H]1CCCS[C@@]23C[C@H]2CCC[C@@H]13)n1cnnn1**

| conformer | shape | energy above the lowest (kcal/mol) |
| --- | --- | --- |
| 1 | O1-C2-O3-C4 1°; C2-O3-C4-C5 -131°; O1-C2-N16-C17 -1°; S8 on C9 axial; C10 on C9 equatorial; C10 on C11 equatorial; C4 on C15 equatorial | 0.00 |
| 2 | O1-C2-O3-C4 0°; C2-O3-C4-C5 -81°; O1-C2-N16-C17 -1° | 0.63 |
| 3 | O1-C2-O3-C4 2°; C2-O3-C4-C5 -153°; O1-C2-N16-C17 2°; S8 on C9 axial; C10 on C9 equatorial; C10 on C11 equatorial; C4 on C15 equatorial | 1.45 |
| 4 | O1-C2-O3-C4 3°; C2-O3-C4-C5 -152°; O1-C2-N16-C17 1°; S8 on C9 axial; C10 on C9 equatorial; C10 on C11 equatorial; C4 on C15 equatorial | 1.52 |
| 5 | O1-C2-O3-C4 -3°; C2-O3-C4-C5 -80°; O1-C2-N16-C17 0°; S8 on C9 axial; C10 on C9 equatorial; C10 on C11 equatorial; C4 on C15 equatorial | 1.62 |

**O=C(O)CC1=C[C@@H]1F**

| conformer | shape | energy above the lowest (kcal/mol) |
| --- | --- | --- |
| 1 | O1-C2-O3-H9 0°; O1-C2-C4-C5 -4°; C2-C4-C5-C6 -5° | 0.00 |
| 2 | O1-C2-O3-H9 0°; O1-C2-C4-C5 6°; C2-C4-C5-C6 -128° | 0.34 |
| 3 | O1-C2-O3-H9 0°; O1-C2-C4-C5 -176°; C2-C4-C5-C6 -128° | 1.24 |
| 4 | O1-C2-O3-H9 177°; O1-C2-C4-C5 -165°; C2-C4-C5-C6 111° | 2.61 |

13
O=C(O)CC1=C[C@@H]1F conformer 1, 0.00 kcal/mol
O 0.785 0.776 -1.897
C -0.075 -0.042 -1.723
O -0.687 -0.696 -2.730
C -0.630 -0.481 -0.393
C 0.060 0.136 0.752
C 1.017 0.883 1.230
C 0.145 0.230 2.209
F 0.640 -0.870 2.906
H -0.295 -0.366 -3.549
H -0.565 -1.568 -0.330
H -1.697 -0.249 -0.373
H 1.870 1.509 1.054
H -0.568 0.739 2.844

13
O=C(O)CC1=C[C@@H]1F conformer 2, 0.34 kcal/mol
O 0.506 -1.294 -1.492
C 1.021 -0.237 -1.254
O 2.137 0.199 -1.870
C 0.527 0.784 -0.259
C -0.619 0.281 0.520
C -1.836 0.412 0.973
C -1.095 -0.774 1.412
F -0.607 -0.794 2.716
H 2.391 -0.491 -2.496
H 1.355 1.030 0.408
H 0.275 1.696 -0.798
H -2.748 0.976 1.035
H -1.307 -1.788 1.104

13
O=C(O)CC1=C[C@@H]1F conformer 3, 1.24 kcal/mol
O 1.897 -0.474 2.227
C 1.147 -0.512 1.290
O 0.545 -1.641 0.874
C 0.796 0.695 0.450
C -0.220 0.462 -0.594
C -0.611 0.541 -1.838
C -1.590 0.036 -0.873
F -2.629 0.880 -0.490
H 0.846 -2.340 1.470
H 1.725 1.065 0.018
H 0.444 1.460 1.143
H -0.413 0.814 -2.858
H -1.938 -0.986 -0.820

13
O=C(O)CC1=C[C@@H]1F conformer 4, 2.61 kcal/mol
O -0.590 -1.021 -2.795
C -0.138 -0.740 -1.722
O 1.165 -0.895 -1.459
C -1.053 -0.231 -0.606
C -0.362 0.396 0.535
C -0.049 1.433 1.267
C 0.640 0.185 1.577
F 1.974 0.043 1.132
H 1.420 -0.587 -0.579
H -1.762 0.452 -1.067
H -1.611 -1.103 -0.261
H -0.163 2.474 1.504
H 0.529 -0.407 2.474

**C(=C/C=C/[C@@H]1CO1)/C=C/c1ccccc1**

| conformer | shape | energy above the lowest (kcal/mol) |
| --- | --- | --- |
| 1 | C1-C2-C3-C4 -180°; C3-C4-C5-C6 -151°; C2-C1-C8-C9 -179°; C8-C9-C10-C11 6° | 0.00 |
| 2 | C1-C2-C3-C4 179°; C3-C4-C5-C6 67°; C2-C1-C8-C9 -179°; C8-C9-C10-C11 11° | 0.40 |
| 3 | C1-C2-C3-C4 175°; C3-C4-C5-C6 70°; C2-C1-C8-C9 -38°; C8-C9-C10-C11 166° | 4.04 |
| 4 | C1-C2-C3-C4 172°; C3-C4-C5-C6 68°; C2-C1-C8-C9 -36°; C8-C9-C10-C11 -12° | 4.04 |
| 5 | C1-C2-C3-C4 172°; C3-C4-C5-C6 70°; C2-C1-C8-C9 -36°; C8-C9-C10-C11 12° | 4.19 |

**C(=C/C=C\[C@@H]1CO1)/C=C\c1ccccc1**

| conformer | shape | energy above the lowest (kcal/mol) |
| --- | --- | --- |
| 1 | C1-C2-C3-C4 177°; C3-C4-C5-C6 -149°; C2-C1-C8-C9 171°; C8-C9-C10-C11 144° | 0.00 |
| 2 | C1-C2-C3-C4 -180°; C3-C4-C5-C6 87°; C2-C1-C8-C9 171°; C8-C9-C10-C11 144° | 1.47 |
| 3 | C1-C2-C3-C4 -175°; C3-C4-C5-C6 -75°; C2-C1-C8-C9 -174°; C8-C9-C10-C11 40° | 1.67 |
| 4 | C1-C2-C3-C4 -46°; C3-C4-C5-C6 -52°; C2-C1-C8-C9 167°; C8-C9-C10-C11 -35° | 3.09 |